**Calculated enthalpies of homolysis (gas phase, 298.15 K, ±0.02 eV)**

O=C(O)c1cccnn1:

bond,radicals formed,enthalpy of homolysis (eV)
C-H,O=C(O)c1[c]ccnn1 + hydrogen atom ([H]),4.971
O-H,[O]C(=O)c1cccnn1 + hydrogen atom ([H]),4.941
C-O,O=[C]c1cccnn1 + hydroxyl radical ([OH]),4.918
C-H,O=C(O)c1c[c]cnn1 + hydrogen atom ([H]),4.886
C-H,O=C(O)c1cc[c]nn1 + hydrogen atom ([H]),4.775
C-C,O=[C]O + [c]1cccnn1,4.471

CC1CC2CCCCC12:

bond,radicals formed,enthalpy of homolysis (eV)
C-H,CC1[CH]C2CCCCC12 + hydrogen atom ([H]),4.412
C-H,[CH2]C1CC2CCCCC12 + hydrogen atom ([H]),4.346
C-H,CC1CC2C[CH]CCC12 + hydrogen atom ([H]),4.303
C-H,CC1CC2CC[CH]CC12 + hydrogen atom ([H]),4.284
C-H,CC1CC2CCCC[C]12 + hydrogen atom ([H]),4.272
C-H,C[C]1CC2CCCCC12 + hydrogen atom ([H]),4.269
C-H,CC1C[C]2CCCCC21 + hydrogen atom ([H]),4.266
C-H,CC1CC2[CH]CCCC12 + hydrogen atom ([H]),4.214
C-H,CC1CC2CCC[CH]C12 + hydrogen atom ([H]),4.186
C-C,methyl radical ([CH3]) + [CH]1CC2CCCCC12,3.964

C=CC(=S)CCC(C)=O:

bond,radicals formed,enthalpy of homolysis (eV)
C-H,[CH]=CC(=S)CCC(C)=O + hydrogen atom ([H]),4.823
C-C,vinyl radical ([CH]=C) + CC(=O)CC[C]=S,4.212
C-H,[CH2]C(=O)CCC(=S)C=C + hydrogen atom ([H]),4.194
C-H,C=[C]C(=S)CCC(C)=O + hydrogen atom ([H]),4.076
C-H,C=CC(=S)C[CH]C(C)=O + hydrogen atom ([H]),3.958
C-C,C=CC(=S)CC[C]=O + methyl radical ([CH3]),3.674
C-C,[CH2]CC(=S)C=C + acetyl radical (C[C]=O),3.666
C-H,C=CC(=S)[CH]CC(C)=O + hydrogen atom ([H]),3.584
C-C,C=C[C]=S + [CH2]CC(C)=O,3.504
C-C,[CH2]C(=S)C=C + [CH2]C(C)=O,2.906

NC1CCC(S)C1:

bond,radicals formed,enthalpy of homolysis (eV)
N-H,[NH]C1CCC(S)C1 + hydrogen atom ([H]),4.354
C-H,NC1[CH]C(S)CC1 + hydrogen atom ([H]),4.241
C-H,NC1[CH]CC(S)C1 + hydrogen atom ([H]),4.236
C-H,NC1C[CH]C(S)C1 + hydrogen atom ([H]),4.180
C-H,NC1CC[C](S)C1 + hydrogen atom ([H]),3.972
C-H,N[C]1CCC(S)C1 + hydrogen atom ([H]),3.921
S-H,NC1CCC([S])C1 + hydrogen atom ([H]),3.744
C-N,amino radical ([NH2]) + SC1C[CH]CC1,3.646
C-S,NC1C[CH]CC1 + sulfanyl radical ([SH]),3.133

COCC(=O)COC:

bond,radicals formed,enthalpy of homolysis (eV)
C-H,[CH2]OCC(=O)COC + hydrogen atom ([H]),4.208
C-H,CO[CH]C(=O)COC + hydrogen atom ([H]),3.641
C-O,methyl radical ([CH3]) + COCC(=O)C[O],3.596
C-C,[CH2]OC + COC[C]=O,3.383
C-O,methoxy radical (C[O]) + [CH2]C(=O)COC,3.313

FC(F)(F)CCBr:

bond,radicals formed,enthalpy of homolysis (eV)
C-F,fluorine atom ([F]) + F[C](F)CCBr,5.519
C-H,FC(F)(F)[CH]CBr + hydrogen atom ([H]),4.377
C-H,FC(F)(F)C[CH]Br + hydrogen atom ([H]),4.308
C-C,F[C](F)F + [CH2]CBr,4.229
C-C,[CH2]C(F)(F)F + [CH2]Br,3.966
C-Br,[CH2]CC(F)(F)F + bromine atom ([Br]),3.035

CN1CC(CO)CC1=O:

bond,radicals formed,enthalpy of homolysis (eV)
O-H,CN1CC(C[O])CC1=O + hydrogen atom ([H]),4.555
C-H,CN1C[C](CO)CC1=O + hydrogen atom ([H]),4.236
C-H,CN1CC(CO)[CH]C1=O + hydrogen atom ([H]),4.170
C-H,CN1CC([CH]O)CC1=O + hydrogen atom ([H]),4.150
C-O,[CH2]C1CC(=O)N(C)C1 + hydroxyl radical ([OH]),4.112
C-N,methyl radical ([CH3]) + O=C1CC(CO)C[N]1,4.078
C-H,[CH2]N1CC(CO)CC1=O + hydrogen atom ([H]),4.032
C-H,CN1[CH]C(CO)CC1=O + hydrogen atom ([H]),4.026
C-C,CN1C[CH]CC1=O + [CH2]O,3.696

C#CCC(=C)C1CC1:

bond,radicals formed,enthalpy of homolysis (eV)
C-H,[C]#CCC(=C)C1CC1 + hydrogen atom ([H]),5.778
C-H,[CH]=C(CC#C)C1CC1 + hydrogen atom ([H]),4.867
C-C,[C]#C + [CH2]C(=C)C1CC1,4.851
C-C,C#CC[C]=C + [CH]1CC1,4.727
C-H,C#CCC(=C)C1[CH]C1 + hydrogen atom ([H]),4.711
C-H,C#CCC(=C)[C]1CC1 + hydrogen atom ([H]),4.172
C-C,C#C[CH2] + C=[C]C1CC1,3.729
C-H,C#C[CH]C(=C)C1CC1 + hydrogen atom ([H]),3.437